## Computed enthalpies of homolysis (gas phase, 298.15 K, some bonds left out, ±1.8 kJ/mol)

### C=CNC(N)=O

bond: radicals formed; enthalpy of homolysis (kJ/mol)
- C-N: C=C[NH] + N[C]=O; 339
- N-H: C=C[N]C(N)=O + [H]; 377
- C-N: C=CN[C]=O + [NH2]; 408
- C-N: [CH]=C + [NH]C(N)=O; 445
- N-H: C=CNC([NH])=O + [H]; 449
- C-H: C=[C]NC(N)=O + [H]; 449
- C-H: [CH]=CNC(N)=O + [H]; 472

### CC#CNC(=O)NO

- N-O: CC#CNC([NH])=O + [OH]; 280
- O-H: CC#CNC(=O)N[O] + [H]; 316
- C-N: CC#CN[C]=O + [NH]O; 328
- N-H: CC#CNC(=O)[N]O + [H]; 342
- N-H: CC#C[N]C(=O)NO + [H]; 371
- C-H: [CH2]C#CNC(=O)NO + [H]; 377
- C-C: [CH3] + [C]#CNC(=O)NO; 479